# Proton affinities, calculated (gas phase, 298.15 K, from a machine-learned potential, ±0.6 kcal/mol)

## CN(c1nnc(N)cc1S(C)(=O)=O)C1(O)CCCC1

ion formed,atom,proton affinity (kcal/mol)
CN(c1[nH+]nc(N)cc1S(C)(=O)=O)C1(O)CCCC1,N,229.2
C[NH+](c1nnc(N)cc1S(C)(=O)=O)C1(O)CCCC1,N,228.6
CN(c1n[nH+]c(N)cc1S(C)(=O)=O)C1(O)CCCC1,N,222.3
CN(c1nnc([NH3+])cc1S(C)(=O)=O)C1(O)CCCC1,N,199.4

## CN(c1nncn1CCO)C1CCCCc2nc[nH]c21

ion formed,atom,proton affinity (kcal/mol)
CN(c1nncn1CCO)C1CCCCc2[nH+]c[nH]c21,N,244.9
CN(c1[nH+]ncn1CCO)C1CCCCc2nc[nH]c21,N,233.9
CN(c1n[nH+]cn1CCO)C1CCCCc2nc[nH]c21,N,233.1
C[NH+](c1nncn1CCO)C1CCCCc2nc[nH]c21,N,226.5

## CN(c1nnco1)C1([N+](=O)[O-])CCCSC1

ion formed,atom,proton affinity (kcal/mol)
CN(c1[nH+]nco1)C1([N+](=O)[O-])CCCSC1,N,220.0
CN(c1n[nH+]co1)C1([N+](=O)[O-])CCCSC1,N,215.7
CN(c1nnco1)C1([N+](=O)[O-])CCC[SH+]C1,S,204.5
C[NH+](c1nnco1)C1([N+](=O)[O-])CCCSC1,N,200.2

## CN(c1nnncc1NCC(F)(F)F)c1cnnc2cc[nH]c12

ion formed,atom,proton affinity (kcal/mol)
CN(c1nnncc1NCC(F)(F)F)c1cn[nH+]c2cc[nH]c12,N,236.1
CN(c1nnncc1NCC(F)(F)F)c1c[nH+]nc2cc[nH]c12,N,232.6
CN(c1n[nH+]ncc1NCC(F)(F)F)c1cnnc2cc[nH]c12,N,226.9
CN(c1nn[nH+]cc1NCC(F)(F)F)c1cnnc2cc[nH]c12,N,222.6
CN(c1[nH+]nncc1NCC(F)(F)F)c1cnnc2cc[nH]c12,N,217.2
C[NH+](c1nnncc1NCC(F)(F)F)c1cnnc2cc[nH]c12,N,199.5
CN(c1nnncc1[NH2+]CC(F)(F)F)c1cnnc2cc[nH]c12,N,195.2

## CN1C(C#N)CCC(B(O)O)C1(N)C=O

ion formed,atom,proton affinity (kcal/mol)
C[NH+]1C(C#N)CCC(B(O)O)C1(N)C=O,N,221.2
CN1C(C#N)CCC(B(O)O)C1([NH3+])C=O,N,211.2
CN1C(C#[NH+])CCC(B(O)O)C1(N)C=O,N,189.3

## CN1C(C(C)(C)NO)CC(NO)C1(Cl)NN

ion formed,atom,proton affinity (kcal/mol)
C[NH+]1C(C(C)(C)NO)CC(NO)C1(Cl)NN,N,233.4
CN1C(C(C)(C)[NH2+]O)CC(NO)C1(Cl)NN,N,231.5
CN1C(C(C)(C)NO)CC([NH2+]O)C1(Cl)NN,N,228.9
CN1C(C(C)(C)NO)CC(NO)C1(Cl)N[NH3+],N,226.3
CN1C(C(C)(C)NO)CC(NO)C1(Cl)[NH2+]N,N,226.0

## CN1C(CCO)C(N)SC1(Cl)CC(C)(C)C

ion formed,atom,proton affinity (kcal/mol)
CN1C(CCO)C([NH3+])SC1(Cl)CC(C)(C)C,N,227.5
C[NH+]1C(CCO)C(N)SC1(Cl)CC(C)(C)C,N,224.9